# Enthalpies of isomers (calculated, isolated molecules, 298.15 K)

## C8H15ClSi (±0.5 kcal/mol)

| isomer | relative enthalpy (kcal/mol) |
| --- | --- |
| C[Si](C)(C)C1=C[C@@H](CCl)C1 | 0.0 |
| C[Si](C)(C)/C=C/[C@@H]1C[C@H]1Cl | 0.9 |
| C[Si](C)(C)[C@@H]1[C@@H]2[C@H](CCl)[C@@H]21 | 23.3 |

## C5H7N3O6S (±0.7 kcal/mol)

| isomer | relative enthalpy (kcal/mol) |
| --- | --- |
| NCS(=O)(=O)c1oncc1OC[N+](=O)[O-] | 0.0 |
| CS(=O)(=O)c1onnc1OCC[N+](=O)[O-] | 1.2 |

## C7H10FOP (±0.2 kcal/mol)

| isomer | relative enthalpy (kcal/mol) |
| --- | --- |
| C=C/C=C(\F)C(=O)P(C)C | 0.0 |
| C=C/C=C(/F)C(=O)P(C)C | 1.6 |

## C6H3NO2S (±0.5 kcal/mol)

| isomer | relative enthalpy (kcal/mol) |
| --- | --- |
| N#Cc1cscc1C(=O)O | 0.0 |
| N#Cc1ccc(C(=O)O)s1 | 0.0 |
| C#Cc1cscc1[N+](=O)[O-] | 112.1 |

## C7H14NOP (±0.2 kcal/mol)

| isomer | relative enthalpy (kcal/mol) |
| --- | --- |
| C=CC/C(CP(C)C)=N/O | 0.0 |
| C=CC/C(CP(C)C)=N\O | 0.6 |

## C5H9NO2 (±0.18 kcal/mol)

| isomer | relative enthalpy (kcal/mol) |
| --- | --- |
| CC[C@@H]1N[C@H]1C(=O)O | 0.0 |
| CC[C@@H]1N[C@@H]1C(=O)O | 1.7 |

## C5H15NSi2 (±0.18 kcal/mol)

| isomer | relative enthalpy (kcal/mol) |
| --- | --- |
| C[Si](C)(C)[C@@H]1C[N@@]1[SiH3] | 0.0 |
| C[Si](C)(C)[C@@H]1C[N@]1[SiH3] | 2.8 |

## C6H6BrNO2S (±0.5 kcal/mol)

| isomer | relative enthalpy (kcal/mol) |
| --- | --- |
| NS(=O)(=O)c1cccc(Br)c1 | 0.0 |
| CS(=O)(=O)c1cccc(Br)n1 | 9.1 |
| CS(=O)(=O)c1ccc(Br)nc1 | 9.5 |
| CS(=O)(=O)c1ccnc(Br)c1 | 10.3 |
| CS(=O)(=O)c1ccc(Br)cn1 | 10.6 |
| CS(=O)(=O)c1cncc(Br)c1 | 11.4 |
| CS(=O)(=O)c1ccncc1Br | 14.2 |
| O=[N+]([O-])C[C@@H](Br)c1cccs1 | 60.8 |